## Computed acidities (gas phase, 298.15 K, ±0.5 kcal/mol)

### O=C(O)C1NC1OCC(F)(F)F

| ion formed | atom | deprotonation enthalpy (kcal/mol) |
| --- | --- | --- |
| O=C([O-])C1NC1OCC(F)(F)F | O | 330.2 |
| O=C(O)C1[N-]C1OCC(F)(F)F | N | 347.4 |
| O=C(O)[C-]1NC1OCC(F)(F)F | C | 364.4 |

### O=C(O)C1NCCCO1

| ion formed | atom | deprotonation enthalpy (kcal/mol) |
| --- | --- | --- |
| O=C([O-])C1NCCCO1 | O | 339.4 |
| O=C(O)[C-]1NCCCO1 | C | 371.4 |